**Proton affinities, calculated (gas phase, 298.15 K, from a machine-learned potential, ±0.5 kcal/mol)**

CS(=O)CC(N)N=O

ion formed	atom	proton affinity (kcal/mol)
CS(=O)CC([NH3+])N=O	N	218.6
CS(=[OH+])CC(N)N=O	O	217.2

CN(C)CC=CC(N)=O

ion formed	atom	proton affinity (kcal/mol)
C[NH+](C)CC=CC(N)=O	N	241.3

C=Cc1cc(N)on1

ion formed	atom	proton affinity (kcal/mol)
C=Cc1cc(N)o[nH+]1	N	218.3
C=Cc1cc([NH3+])on1	N	192.9

CC(=O)OCC=NCO

ion formed	atom	proton affinity (kcal/mol)
CC(=O)OCC=[NH+]CO	N	222.4
CC(=O)OCC=NC[OH2+]	O	196.4

NCCNCF

ion formed	atom	proton affinity (kcal/mol)
[NH3+]CCNCF	N	224.3
NCC[NH2+]CF	N	218.2

OCCn1cnnc1O

ion formed	atom	proton affinity (kcal/mol)
OCCn1cn[nH+]c1O	N	232.5
OCCn1c[nH+]nc1O	N	229.3
Oc1nncn1CC[OH2+]	O	186.0